# Isomers of C7H12F3N (computed, isolated molecules, 298.15 K, ±0.02 eV)

isomer: ΔH relative to the lowest isomer listed (eV)
- N[C@@H]1CCCC[C@H]1C(F)(F)F: 0.000
- CC1CCN(C(F)(F)F)CC1: 0.169
- NC[C@@H]1CC[C@H](C(F)(F)F)C1: 0.231
- C[C@@H]1CCCCN1C(F)(F)F: 0.256
- N[C@@H](C1CCCC1)C(F)(F)F: 0.285
- FC(F)(F)[C@@H]1CCCNCC1: 0.508
- CN(C)C/C=C/CC(F)(F)F: 1.345
- CN(C)[C@@H]1CC[C@H]1C(F)(F)F: 1.424